Conformers of CS/C=C/OCCCO (computed, gas phase, atoms numbered as in the SMILES, hydrogens last, machine-learned potential, ±0.1 kcal/mol)

| conformer | shape | ΔE (kcal/mol) |
| --- | --- | --- |
| 1 | C1-S2-C3-C4 117°; C3-C4-O5-C6 1°; C4-O5-C6-C7 -180°; O5-C6-C7-C8 -60°; C6-C7-C8-O9 76° | 0.00 |
| 2 | C1-S2-C3-C4 117°; C3-C4-O5-C6 2°; C4-O5-C6-C7 -180°; O5-C6-C7-C8 61°; C6-C7-C8-O9 -75° | 0.02 |
| 3 | C1-S2-C3-C4 -116°; C3-C4-O5-C6 -1°; C4-O5-C6-C7 178°; O5-C6-C7-C8 180°; C6-C7-C8-O9 60° | 1.32 |
| 4 | C1-S2-C3-C4 -121°; C3-C4-O5-C6 171°; C4-O5-C6-C7 176°; O5-C6-C7-C8 -60°; C6-C7-C8-O9 75° | 1.71 |
| 5 | C1-S2-C3-C4 -120°; C3-C4-O5-C6 -169°; C4-O5-C6-C7 -178°; O5-C6-C7-C8 -62°; C6-C7-C8-O9 -175° | 3.14 |